Bonds broken and formed, computed (isolated molecules, 298.15 K, bond dissociation enthalpies in kJ/mol, machine-learned potential, ±3 kJ/mol):

COc1ccc(C(C)(N)C#N)cc1 + N -> NN + COc1ccc(C(C)C#N)cc1
Broken: N-C in COc1ccc(C(C)(N)C#N)cc1 281.3, N-H in N 448.6
Formed: N-N in NN 273.5, C-H in COc1ccc(C(C)C#N)cc1 334.4
ΔH = 729.9 - 607.9 = 122.0 kJ/mol

COc1ccc(C(N)(C#N)CSC)cc1 + Cl -> COc1ccc(C(N)(C#N)CSC)c(Cl)c1 + [H][H]
Broken: C-H in COc1ccc(C(N)(C#N)CSC)cc1 473.1, Cl-H in Cl 431.1
Formed: C-Cl in COc1ccc(C(N)(C#N)CSC)c(Cl)c1 387.0, H-H in [H][H] 435.4
ΔH = 904.2 - 822.4 = 81.8 kJ/mol

COc1ccc(CC(N)(C#N)c2cccs2)cc1 + CCl -> C + COc1ccc(C(Cl)C(N)(C#N)c2cccs2)cc1
Broken: H-C in COc1ccc(CC(N)(C#N)c2cccs2)cc1 390.9, C-Cl in CCl 349.7
Formed: H-C in C 438.0, C-Cl in COc1ccc(C(Cl)C(N)(C#N)c2cccs2)cc1 316.4
ΔH = 740.6 - 754.4 = -13.8 kJ/mol